# Computed conformers (isolated molecules, atoms numbered as in the SMILES, hydrogens last, from a machine-learned potential, ±0.1 kcal/mol)

## CS[C@H]1CCC[C@H]([C@@H](O)C(N)=O)CCC1

| conformer | shape | ΔE (kcal/mol) |
| --- | --- | --- |
| 1 | C1-S2-C3-C4 68°; C6-C7-C8-O9 -66°; C7-C8-O9-H28 123°; C7-C8-C10-N11 61°; C8-C10-N11-H29 179°; hydrogen bond O9-H···O12 1.96 Å | 0.00 |
| 2 | C1-S2-C3-C4 170°; C6-C7-C8-O9 -64°; C7-C8-O9-H28 124°; C7-C8-C10-N11 60°; C8-C10-N11-H29 5°; hydrogen bond O9-H···O12 1.95 Å | 0.57 |
| 3 | C1-S2-C3-C4 71°; C6-C7-C8-O9 -61°; C7-C8-O9-H28 122°; C7-C8-C10-N11 60°; C8-C10-N11-H29 179°; hydrogen bond O9-H···O12 1.95 Å | 0.64 |
| 4 | C1-S2-C3-C4 171°; C6-C7-C8-O9 164°; C7-C8-O9-H28 113°; C7-C8-C10-N11 76°; C8-C10-N11-H29 7°; hydrogen bond O9-H···O12 1.98 Å | 0.88 |
| 5 | C1-S2-C3-C4 73°; C6-C7-C8-O9 -64°; C7-C8-O9-H28 122°; C7-C8-C10-N11 61°; C8-C10-N11-H29 178°; hydrogen bond O9-H···O12 1.95 Å | 1.69 |

## CS[C@@H]1CCC[C@@H]([C@H](O)[C@H]2CCc3[nH]ncc3C2)C1

| conformer | shape | ΔE (kcal/mol) |
| --- | --- | --- |
| 1 | C1-S2-C3-C4 -166°; C6-C7-C8-O9 66°; C7-C8-O9-H32 -64°; C7-C8-C10-C11 -173°; S2 on C3 axial; C8 on C7 equatorial | 0.00 |
| 2 | C1-S2-C3-C4 -168°; C6-C7-C8-O9 -61°; C7-C8-O9-H32 -54°; C7-C8-C10-C11 60°; S2 on C3 axial; C8 on C7 equatorial | 0.46 |
| 3 | C1-S2-C3-C4 -69°; C6-C7-C8-O9 -61°; C7-C8-O9-H32 -58°; C7-C8-C10-C11 60°; S2 on C3 axial; C8 on C7 equatorial | 0.56 |
| 4 | C1-S2-C3-C4 -164°; C6-C7-C8-O9 -57°; C7-C8-O9-H32 -59°; C7-C8-C10-C11 -85°; S2 on C3 axial; C8 on C7 equatorial | 3.08 |
| 5 | C1-S2-C3-C4 -164°; C6-C7-C8-O9 -152°; C7-C8-O9-H32 -54°; C7-C8-C10-C11 -179°; S2 on C3 axial; C8 on C7 equatorial | 3.48 |

## CS[C@@H]1CCC[C@H]([C@@H](O)[C@@H]2CCc3[nH]ncc3C2)C1

| conformer | shape | ΔE (kcal/mol) |
| --- | --- | --- |
| 1 | C1-S2-C3-C4 -65°; C6-C7-C8-O9 -62°; C7-C8-O9-H32 -65°; C7-C8-C10-C11 174°; S2 on C3 equatorial; C8 on C7 equatorial | 0.00 |
| 2 | C1-S2-C3-C4 -66°; C6-C7-C8-O9 65°; C7-C8-O9-H32 -169°; C7-C8-C10-C11 -60°; S2 on C3 equatorial; C8 on C7 equatorial | 0.83 |
| 3 | C1-S2-C3-C4 61°; C6-C7-C8-O9 61°; C7-C8-O9-H32 60°; C7-C8-C10-C11 -61°; S2 on C3 equatorial; C8 on C7 equatorial | 1.68 |
| 4 | C1-S2-C3-C4 -169°; C6-C7-C8-O9 59°; C7-C8-O9-H32 63°; C7-C8-C10-C11 84°; S2 on C3 equatorial; C8 on C7 equatorial | 3.69 |
| 5 | C1-S2-C3-C4 -64°; C6-C7-C8-O9 -24°; C7-C8-O9-H32 -67°; C7-C8-C10-C11 -64°; S2 on C3 equatorial; C8 on C7 equatorial | 4.03 |

## CS[C@@H]1CCC[C@H](C)CN1

| conformer | shape | ΔE (kcal/mol) |
| --- | --- | --- |
| 1 | C1-S2-C3-C4 -63° | 0.00 |
| 2 | C1-S2-C3-C4 63° | 0.28 |
| 3 | C1-S2-C3-C4 71° | 0.63 |
| 4 | C1-S2-C3-C4 -171° | 0.75 |
| 5 | C1-S2-C3-C4 60° | 1.57 |

## CS[C@@H]1CCC[C@H](C)N(C(F)F)CC1

| conformer | shape | ΔE (kcal/mol) |
| --- | --- | --- |
| 1 | C1-S2-C3-C4 -73°; C7-N9-C10-F11 -84° | 0.00 |
| 2 | C1-S2-C3-C4 59°; C7-N9-C10-F11 54° | 1.57 |
| 3 | C1-S2-C3-C4 -64°; C7-N9-C10-F11 95° | 2.95 |
| 4 | C1-S2-C3-C4 58°; C7-N9-C10-F11 168° | 3.50 |
| 5 | C1-S2-C3-C4 62°; C7-N9-C10-F11 -92° | 4.44 |

## CS[C@@H]1CCC[C@@H](/C=C/S(C)(=O)=O)[C@H]1[C@H](N)C(C)=O

| conformer | shape | ΔE (kcal/mol) |
| --- | --- | --- |
| 1 | C1-S2-C3-C4 -78°; C6-C7-C8-C9 -125°; C8-C9-S10-C11 -132°; C7-C14-C15-N16 79°; C14-C15-N16-H38 132°; S2 on C3 equatorial; C8 on C7 axial; C15 on C14 equatorial | 0.00 |
| 2 | C1-S2-C3-C4 70°; C6-C7-C8-C9 -103°; C8-C9-S10-C11 100°; C7-C14-C15-N16 72°; C14-C15-N16-H38 67°; S2 on C3 equatorial; C8 on C7 axial; C15 on C14 equatorial | 0.95 |
| 3 | C1-S2-C3-C4 -79°; C6-C7-C8-C9 -9°; C8-C9-S10-C11 110°; C7-C14-C15-N16 -36°; C14-C15-N16-H38 173°; S2 on C3 equatorial; C8 on C7 axial; C15 on C14 equatorial | 1.30 |
| 4 | C1-S2-C3-C4 -128°; C6-C7-C8-C9 -131°; C8-C9-S10-C11 -115°; C7-C14-C15-N16 -48°; C14-C15-N16-H38 175°; S2 on C3 equatorial; C8 on C7 axial; C15 on C14 equatorial | 2.30 |
| 5 | C1-S2-C3-C4 -75°; C6-C7-C8-C9 -144°; C8-C9-S10-C11 -113°; C7-C14-C15-N16 -55°; C14-C15-N16-H38 -56°; S2 on C3 axial; C8 on C7 equatorial; C15 on C14 axial | 2.89 |